Enthalpies of isomers (computed, isolated molecules, 298.15 K)

C13H21N3S2 (±0.03 eV)

isomer	relative enthalpy (eV)
c1nncn1CCC[C@H]1C[C@@H]2CCSCC[C@H]2S1	0.188
C[C@H]1[C@@H]2CNC[C@H]2[C@H](CSc2nccs2)C[C@H]1N	0.000

C11H20OSi (±0.01 eV)

isomer	relative enthalpy (eV)
C[Si](C)(C)[C@H](C=O)/C=C\C1CCC1	0.016
C[Si](C)(C)[C@H](C=O)/C=C/C1CCC1	0.000

C7H14FPS (±0.009 eV)

isomer	relative enthalpy (eV)
CP(C)[C@H]1CC[C@](F)(S)C1	0.019
CP(C)[C@H]1CC[C@@](F)(S)C1	0.000

C18H30 (±0.03 eV)

isomer	relative enthalpy (eV)
C(=C/[C@H]1CCCC[C@@H]2CCCC[C@H]2C1)/C1CCC1	0.497
C=C[C@]12CCCCC[C@]13CCCCC[C@H]3CCC2	0.000

C7H7NO3 (±0.009 eV)

isomer	relative enthalpy (eV)
C#CC/C=C\C(=O)C[N+](=O)[O-]	0.093
C#CC/C=C/C(=O)C[N+](=O)[O-]	0.000

C7H8FNS (±0.009 eV)

isomer	relative enthalpy (eV)
FCC/N=C\c1cccs1	0.183
FCC/N=C/c1cccs1	0.000